Enthalpies of isomers of C10H12ClFOS (calculated, isolated molecules, 298.15 K, ±0.2 kcal/mol)

isomer                             relative enthalpy (kcal/mol)
C[S@@](=O)CC[C@H](Cl)c1ccc(F)cc1   0.0
C[S@@](=O)CC[C@@H](Cl)c1ccc(F)cc1  0.8